## Conformers, computed (isolated molecules, atoms numbered as in the SMILES, hydrogens last, ±0.004 eV)

### CC(=O)[C@@H]1C[C@@H](Oc2ccccc2)[C@H]2CCC[C@H]21

| conformer | shape | ΔE (eV) |
| --- | --- | --- |
| 1 | C1-C2-C4-C5 -149°; C5-C6-O7-C8 -80°; C6-O7-C8-C9 -178° | 0.000 |
| 2 | C1-C2-C4-C5 -165°; C5-C6-O7-C8 -78°; C6-O7-C8-C9 -1° | 0.010 |
| 3 | C1-C2-C4-C5 -163°; C5-C6-O7-C8 -171°; C6-O7-C8-C9 -174° | 0.031 |
| 4 | C1-C2-C4-C5 -87°; C5-C6-O7-C8 -77°; C6-O7-C8-C9 -5° | 0.040 |
| 5 | C1-C2-C4-C5 -88°; C5-C6-O7-C8 -171°; C6-O7-C8-C9 7° | 0.046 |

### CC(=O)[C@@H]1C[C@H](Oc2ccccc2)[C@@H]2CCC[C@@H]21

| conformer | shape | ΔE (eV) |
| --- | --- | --- |
| 1 | C1-C2-C4-C5 -168°; C5-C6-O7-C8 173°; C6-O7-C8-C9 174° | 0.000 |
| 2 | C1-C2-C4-C5 -170°; C5-C6-O7-C8 170°; C6-O7-C8-C9 178° | 0.001 |
| 3 | C1-C2-C4-C5 -169°; C5-C6-O7-C8 77°; C6-O7-C8-C9 1° | 0.042 |
| 4 | C1-C2-C4-C5 -35°; C5-C6-O7-C8 170°; C6-O7-C8-C9 -2° | 0.055 |

### CC(=O)[C@@H]1C[C@H](Oc2ccccc2)[C@@H]2CCC[C@H]21

| conformer | shape | ΔE (eV) |
| --- | --- | --- |
| 1 | C1-C2-C4-C5 -162°; C5-C6-O7-C8 75°; C6-O7-C8-C9 180° | 0.000 |
| 2 | C1-C2-C4-C5 -163°; C5-C6-O7-C8 162°; C6-O7-C8-C9 -178° | 0.009 |
| 3 | C1-C2-C4-C5 69°; C5-C6-O7-C8 76°; C6-O7-C8-C9 0° | 0.011 |
| 4 | C1-C2-C4-C5 69°; C5-C6-O7-C8 160°; C6-O7-C8-C9 7° | 0.023 |
| 5 | C1-C2-C4-C5 -60°; C5-C6-O7-C8 74°; C6-O7-C8-C9 -179° | 0.029 |

### CC(=O)[C@@H]1C[C@@H](S(C)(=O)=O)Cc2cnncc21

| conformer | shape | ΔE (eV) |
| --- | --- | --- |
| 1 | C1-C2-C4-C5 -179°; C5-C6-S7-C8 -71° | 0.000 |
| 2 | C1-C2-C4-C5 -92°; C5-C6-S7-C8 -173° | 0.046 |
| 3 | C1-C2-C4-C5 -98°; C5-C6-S7-C8 -72° | 0.080 |
| 4 | C1-C2-C4-C5 -88°; C5-C6-S7-C8 60° | 0.111 |
| 5 | C1-C2-C4-C5 -172°; C5-C6-S7-C8 70° | 0.116 |

### CC(=O)[C@@H]1C[C@H](S(C)(=O)=O)Cc2cnncc21

| conformer | shape | ΔE (eV) |
| --- | --- | --- |
| 1 | C1-C2-C4-C5 59°; C5-C6-S7-C8 69° | 0.000 |
| 2 | C1-C2-C4-C5 52°; C5-C6-S7-C8 176° | 0.002 |
| 3 | C1-C2-C4-C5 -83°; C5-C6-S7-C8 175° | 0.018 |
| 4 | C1-C2-C4-C5 -94°; C5-C6-S7-C8 -59° | 0.031 |

### CC(=O)[C@@H]1C[C@@H](S)N[C@@H]2CCNC[C@@]21C(=O)N[C@@H]1CCNC1

| conformer | shape | ΔE (eV) |
| --- | --- | --- |
| 1 | C1-C2-C4-C5 -139°; C5-C6-S7-H30 -179°; C13-C14-C15-O16 -75°; C14-C15-N17-C18 -178°; C15-N17-C18-C19 -170°; C2 on C4 axial; S7 on C6 equatorial; C10 on C9 axial; C13 on C14 equatorial; C15 on C14 axial; N8 on C9 equatorial; C15 on C14 equatorial; C4 on C14 axial | 0.000 |
| 2 | C1-C2-C4-C5 -51°; C5-C6-S7-H30 171°; C13-C14-C15-O16 15°; C14-C15-N17-C18 -177°; C15-N17-C18-C19 64°; hydrogen bond N8-H···N12 2.19 Å; hydrogen bond N21-H···O16 2.29 Å | 0.081 |
| 3 | C1-C2-C4-C5 -165°; C5-C6-S7-H30 50°; C13-C14-C15-O16 -155°; C14-C15-N17-C18 172°; C15-N17-C18-C19 -164°; hydrogen bond N17-H···N12 2.00 Å | 0.106 |
| 4 | C1-C2-C4-C5 -151°; C5-C6-S7-H30 -73°; C13-C14-C15-O16 -27°; C14-C15-N17-C18 169°; C15-N17-C18-C19 -90°; hydrogen bond N17-H···N8 2.20 Å | 0.110 |
| 5 | C1-C2-C4-C5 -138°; C5-C6-S7-H30 180°; C13-C14-C15-O16 -17°; C14-C15-N17-C18 174°; C15-N17-C18-C19 -80° | 0.167 |